Calculated conformers (gas phase, atoms numbered as in the SMILES, hydrogens last, machine-learned potential, ±0.1 kcal/mol)

O[C@@H]1C=CCC[C@H]1F:

conformer: shape, relative energy (kcal/mol)
1: H9-O1-C2-C3 -180°, 0.00
2: H9-O1-C2-C3 32°, 1.07
3: H9-O1-C2-C3 -73°, 2.38

O[C@@H]1C=CCC[C@@H]1Oc1ccccc1:

1: H15-O1-C2-C3 75°; C6-C7-O8-C9 78°; C7-O8-C9-C10 3°, 0.00
2: H15-O1-C2-C3 175°; C6-C7-O8-C9 76°; C7-O8-C9-C10 -176°, 0.39
3: H15-O1-C2-C3 67°; C6-C7-O8-C9 113°; C7-O8-C9-C10 52°, 1.25

O[C@@H]1C=CCC[C@H]1Oc1ccccc1:

1: H15-O1-C2-C3 178°; C6-C7-O8-C9 -79°; C7-O8-C9-C10 178°, 0.00
2: H15-O1-C2-C3 39°; C6-C7-O8-C9 -161°; C7-O8-C9-C10 179°, 1.23
3: H15-O1-C2-C3 -173°; C6-C7-O8-C9 -114°; C7-O8-C9-C10 -42°, 1.55
4: H15-O1-C2-C3 -25°; C6-C7-O8-C9 -162°; C7-O8-C9-C10 2°, 1.76
5: H15-O1-C2-C3 54°; C6-C7-O8-C9 -80°; C7-O8-C9-C10 179°, 2.31

O[C@@H]1C=CCC[C@H]1c1ccc(C(F)(F)F)cc1:

1: H18-O1-C2-C3 -177°; C6-C7-C8-C9 57°; C10-C11-C12-F13 -151°, 0.00
2: H18-O1-C2-C3 54°; C6-C7-C8-C9 -123°; C10-C11-C12-F13 90°, 0.91
3: H18-O1-C2-C3 43°; C6-C7-C8-C9 93°; C10-C11-C12-F13 -54°, 1.29
4: H18-O1-C2-C3 -35°; C6-C7-C8-C9 -80°; C10-C11-C12-F13 -60°, 1.74
5: H18-O1-C2-C3 -47°; C6-C7-C8-C9 156°; C10-C11-C12-F13 77°, 4.20

O[C@@H]1CCC=C[C@@H]1C(F)(F)F:

1: H12-O1-C2-C3 174°; C6-C7-C8-F9 180°, 0.00
2: H12-O1-C2-C3 65°; C6-C7-C8-F9 -68°, 1.57
3: H12-O1-C2-C3 -66°; C6-C7-C8-F9 68°, 1.72

O[C@@H]1CCC=C[C@H]1C(F)(F)F:

1: H12-O1-C2-C3 65°; C6-C7-C8-F9 -175°, 0.00
2: H12-O1-C2-C3 -57°; C6-C7-C8-F9 -54°, 0.18
3: H12-O1-C2-C3 -63°; C6-C7-C8-F9 -55°, 0.62